# Bonds broken and formed, computed (gas phase, 298.15 K, bond dissociation enthalpies in kcal/mol, from a machine-learned potential, ±0.6 kcal/mol)

COC(=O)C1CC(CN)CCC1=O + S (hydrogen sulfide) -> NS + COC(=O)C1CC(C)CCC1=O; broken N-C in COC(=O)C1CC(CN)CCC1=O 86.2, S-H in S (hydrogen sulfide) 90.9; formed N-S in NS 66.6, C-H in COC(=O)C1CC(C)CCC1=O 102.3; ΔH 177.1 - 168.9 = 8.2 kcal/mol

O=C(O)c1cnc(Cc2ccccc2)cn1 + N (ammonia) -> Nc1cnc(Cc2ccccc2)cn1 + O=CO (formic acid); broken C-C in O=C(O)c1cnc(Cc2ccccc2)cn1 101.6, N-H in N (ammonia) 107.2; formed C-N in Nc1cnc(Cc2ccccc2)cn1 104.8, C-H in O=CO (formic acid) 98.4; ΔH 208.8 - 203.2 = 5.6 kcal/mol